A relaxed molecule: calculated positions (Å); atoms in no particular order

atom	x (Å)	y (Å)	z (Å)
C1	0.430	0.843	2.674
H2	-2.785	-1.855	-0.378
C3	1.323	1.420	-1.500
Cl4	-2.297	-4.209	-1.884
H5	0.419	3.251	0.295
C6	0.252	-0.500	4.610
C7	-1.526	-0.346	-1.263
H8	-0.082	-0.372	5.634
H9	1.298	-0.812	4.604
H10	1.748	2.406	-1.692
C11	0.244	2.092	2.077
H12	-1.842	0.427	-0.576
H13	-0.357	-1.263	4.121
H14	0.536	-0.838	-3.899
H15	2.026	0.673	-1.873
H16	1.098	-1.184	2.359
C17	0.561	2.275	0.744
C18	-1.641	-2.613	-2.024
F19	0.349	1.612	-3.637
C20	0.036	1.309	-2.315
H21	-0.142	2.901	2.680
O22	0.089	0.759	3.987
C23	-0.585	-0.056	-2.247
C24	-0.713	-2.342	-3.020
H25	1.632	-0.836	-0.003
C26	-0.184	-1.061	-3.124
C27	1.068	1.227	-0.032
C28	-2.057	-1.625	-1.143
H29	-0.679	2.060	-1.976
H30	-0.413	-3.124	-3.702
C31	0.940	-0.210	1.922
C32	1.250	-0.006	0.578

Bonds of each atom but hydrogen, with their lengths:
C1: C11 1.397, O22 1.359, C31 1.391
C3: H10 1.091, H15 1.091, C20 1.527, C27 1.502
Cl4: C18 1.731
C6: H8 1.085, H9 1.092, H13 1.092, O22 1.414
C7: H12 1.081, C23 1.392, C28 1.390
C11: C1 1.397, C17 1.382, H21 1.080
C17: H5 1.084, C11 1.382, C27 1.399
C18: Cl4 1.731, C24 1.388, C28 1.388
F19: C20 1.392
C20: C3 1.527, F19 1.392, C23 1.501, H29 1.091
O22: C1 1.359, C6 1.414
C23: C7 1.392, C20 1.501, C26 1.393
C24: C18 1.388, C26 1.390, H30 1.080
C26: H14 1.081, C23 1.393, C24 1.390
C27: C3 1.502, C17 1.399, C32 1.388
C28: H2 1.081, C7 1.390, C18 1.388
C31: C1 1.391, H16 1.079, C32 1.394
C32: H25 1.083, C27 1.388, C31 1.394

Aromatic bonds: C1:C11, C1:C31, C7:C23, C7:C28, C11:C17, C17:C27, C18:C24, C18:C28, C23:C26, C24:C26, C27:C32, C31:C32

C20 [C@@H]: H29, F19, C23 clockwise seen from C3

SMILES: COc1ccc(C[C@@H](F)c2ccc(Cl)cc2)cc1

Atoms in the order of the SMILES: C6, O22, C1, C31, C32, C27, C3, C20, F19, C23, C7, C28, C18, Cl4, C24, C26, C17, C11